Reaction thermochemistry (calculated, isolated molecules, 298.15 K, ±0.03 eV)

reaction	reaction enthalpy (eV)
O=C(O)c1ccc(CO)nc1[N+](=O)[O-] + water, O -> O=C(O)c1ccc(CO)nc1 + nitric acid, O[N+](=O)[O-]	0.929
O=C(O)c1cnc(CO)c([N+](=O)[O-])c1 + water, O -> O=C(O)c1ccc(CO)nc1 + nitric acid, O[N+](=O)[O-]	1.067
3-benzylpyridine, c1ccc(Cc2cccnc2)cc1 + carbon dioxide, O=C=O -> O=C(O)c1ccc(Cc2ccccc2)cn1	0.101
O=C(O)c1ncc(Cc2ccccc2)cc1Cl + hydrogen chloride, Cl -> O=C(O)c1ccc(Cc2ccccc2)cn1 + chlorine, ClCl	0.998
O=C(O)c1cc(Cl)c(Cl)cn1 + hydrogen chloride, Cl -> O=C(O)c1ccc(Cl)cn1 + chlorine, ClCl	1.154
3-chloropyridine, Clc1cccnc1 + carbon dioxide, O=C=O -> O=C(O)c1ccc(Cl)cn1	0.157
O=C(O)c1ncc(F)cc1Cl + hydrogen chloride, Cl -> O=C(O)c1ccc(F)cn1 + chlorine, ClCl	0.970
O=C(O)c1cc([N+](=O)[O-])c(O)cn1 + water, O -> O=C(O)c1ccc(O)cn1 + nitric acid, O[N+](=O)[O-]	1.251
O=C(O)c1ncc(O)cc1Cl + hydrogen chloride, Cl -> O=C(O)c1ccc(O)cn1 + chlorine, ClCl	0.992
O=C(O)c1ncc([N+](=O)[O-])cc1Cl + hydrogen chloride, Cl -> O=C(O)c1ccc([N+](=O)[O-])cn1 + chlorine, ClCl	0.944
O=C(O)c1ccc([N+](=O)[O-])c(Cl)n1 + hydrogen chloride, Cl -> O=C(O)c1ccc([N+](=O)[O-])cn1 + chlorine, ClCl	1.008
CNC(=O)c1ccc([N+](=O)[O-])nc1 + water, O -> O=C(O)c1ccc([N+](=O)[O-])nc1 + methylamine, CN	0.295
COC(=O)c1ccc([N+](=O)[O-])nc1 + water, O -> O=C(O)c1ccc([N+](=O)[O-])nc1 + methanol, CO	0.240
CN=Cc1ccc(Br)nc1 + water, O -> O=Cc1ccc(Br)nc1 + methylamine, CN	0.242
ON=Cc1ccc(Br)nc1 + water, O -> O=Cc1ccc(Br)nc1 + hydroxylamine, NO	0.581